## Bond lengths and angles (calculated, isolated molecules, atoms numbered as in the SMILES, hydrogens last)

### COc1c(NC(=O)c2ccccc2)ccc([C@@H](N)NO)c1N

bond     length (Å)
C1-O2    1.431
O2-C3    1.384
C3:C4    1.398
C4-N5    1.399
N5-C6    1.367
C6=O7    1.218
C6-C8    1.498
C8:C9    1.394
C9:C10   1.388
C10:C11  1.392
C11:C12  1.390
C12:C13  1.391
C4:C14   1.393
C14:C15  1.390
C15:C16  1.390
C16-C17  1.506
C17-N18  1.467
C17-N19  1.457
N19-O20  1.444
C16:C21  1.405
C21-N22  1.396
C21:C3   1.393
C13:C8   1.395

angle      value (degrees)
C1-O2-C3   111.8
O2-C3-C4   118.7
O2-C3-C21  119.1
C4-C3-C21  122.1
C3-C4-N5   115.4
C3-C4-C14  119.4
N5-C4-C14  125.2
C4-N5-C6   128.1
N5-C6-O7   124.1
N5-C6-C8   114.4
O7-C6-C8   121.5
C6-C8-C9   117.2
C6-C8-C13  123.3
C9-C8-C13  119.5

### COc1c(NC(=O)c2ncno2)cccc1C(=O)O

bond     length (Å)
C1-O2    1.434
O2-C3    1.367
C3:C4    1.405
C4-N5    1.399
N5-C6    1.355
C6=O7    1.212
C6-C8    1.498
C8:N9    1.298
N9:C10   1.371
C10:N11  1.303
N11:O12  1.396
C4:C13   1.392
C13:C14  1.390
C14:C15  1.384
C15:C16  1.399
C16-C17  1.485
C17=O18  1.204
C17-O19  1.350
C16:C3   1.397
O12:C8   1.327

angle      value (degrees)
C1-O2-C3   113.7
O2-C3-C4   117.0
O2-C3-C16  123.1
C4-C3-C16  119.8
C3-C4-N5   115.4
C3-C4-C13  120.5
N5-C4-C13  124.1
C4-N5-C6   127.5
N5-C6-O7   127.5
N5-C6-C8   110.9
O7-C6-C8   121.5
C6-C8-N9   127.2
C6-C8-O12  118.5
N9-C8-O12  114.4

### COc1c(O)c(Br)c2[nH]cnc2c1N(C)CC#CSC

bond     length (Å)
C1-O2    1.434
O2-C3    1.381
C3:C4    1.412
C4-O5    1.351
C4:C6    1.381
C6-Br7   1.875
C6:C8    1.389
C8:N9    1.371
N9:C10   1.369
C10:N11  1.304
N11:C12  1.392
C12:C13  1.412
C13-N14  1.408
N14-C15  1.459
N14-C16  1.468
C16-C17  1.468
C17#C18  1.212
C18-S19  1.683
S19-C20  1.811
C13:C3   1.395
C12:C8   1.405

angle      value (degrees)
C1-O2-C3   112.9
O2-C3-C4   114.2
O2-C3-C13  122.2
C4-C3-C13  123.6
C3-C4-O5   119.0
C3-C4-C6   120.4
O5-C4-C6   120.6
C4-C6-Br7  122.4
C4-C6-C8   116.6
Br7-C6-C8  121.0
C6-C8-N9   130.7
C6-C8-C12  123.8
N9-C8-C12  105.5
C8-N9-C10  106.7

### COc1c(O)c(Br)cc2ccnc(SCC#N)c12

bond     length (Å)
C1-O2    1.438
O2-C3    1.375
C3:C4    1.381
C4-O5    1.349
C4:C6    1.409
C6-Br7   1.877
C6:C8    1.369
C8:C9    1.412
C9:C10   1.416
C10:C11  1.363
C11:N12  1.359
N12:C13  1.308
C13-S14  1.775
S14-C15  1.806
C15-C16  1.459
C16#N17  1.156
C13:C18  1.436
C18:C3   1.413
C18:C9   1.418

angle       value (degrees)
C1-O2-C3    112.2
O2-C3-C4    116.3
O2-C3-C18   122.2
C4-C3-C18   121.5
C3-C4-O5    120.7
C3-C4-C6    119.6
O5-C4-C6    119.7
C4-C6-Br7   118.9
C4-C6-C8    120.5
Br7-C6-C8   120.6
C6-C8-C9    120.4
C8-C9-C10   121.4
C8-C9-C18   120.0
C10-C9-C18  118.7

### COc1c(O)cc(CCO)cc1NC(=O)C1C[C@@H]2CC[C@H]2C1

bond     length (Å)
C1-O2    1.433
O2-C3    1.384
C3:C4    1.387
C4-O5    1.358
C4:C6    1.391
C6:C7    1.392
C7-C8    1.505
C8-C9    1.526
C9-O10   1.416
C7:C11   1.398
C11:C12  1.392
C12-N13  1.400
N13-C14  1.371
C14=O15  1.216
C14-C16  1.517
C16-C17  1.589
C17-C18  1.513
C18-C19  1.549
C19-C20  1.566
C20-C21  1.550
C21-C22  1.515
C12:C3   1.398
C22-C16  1.569
C21-C18  1.509

angle       value (degrees)
C1-O2-C3    111.7
O2-C3-C4    118.7
O2-C3-C12   120.5
C4-C3-C12   120.7
C3-C4-O5    120.2
C3-C4-C6    119.9
O5-C4-C6    119.9
C4-C6-C7    119.6
C6-C7-C8    120.2
C6-C7-C11   120.5
C8-C7-C11   119.3
C7-C8-C9    111.2
C8-C9-O10   112.3
C7-C11-C12  119.8

### COc1c(O)cc(CCO)cc1NC(=O)[C@H]1C[C@H]2CC[C@H]2C1

bond     length (Å)
C1-O2    1.433
O2-C3    1.386
C3:C4    1.389
C4-O5    1.360
C4:C6    1.388
C6:C7    1.391
C7-C8    1.505
C8-C9    1.518
C9-O10   1.421
C7:C11   1.396
C11:C12  1.393
C12-N13  1.402
N13-C14  1.368
C14=O15  1.217
C14-C16  1.515
C16-C17  1.537
C17-C18  1.528
C18-C19  1.543
C19-C20  1.547
C20-C21  1.553
C21-C22  1.534
C12:C3   1.396
C22-C16  1.540
C21-C18  1.553

angle       value (degrees)
C1-O2-C3    111.6
O2-C3-C4    118.8
O2-C3-C12   120.4
C4-C3-C12   120.8
C3-C4-O5    119.9
C3-C4-C6    120.1
O5-C4-C6    120.0
C4-C6-C7    119.5
C6-C7-C8    120.3
C6-C7-C11   120.7
C8-C7-C11   119.1
C7-C8-C9    112.8
C8-C9-O10   107.9
C7-C11-C12  119.8